## Reaction enthalpies from bond strengths (calculated, isolated molecules, 298.15 K, bond dissociation enthalpies in kJ/mol, machine-learned potential, ±2 kJ/mol)

COC(=O)CNC(=O)NCN(C)C + methane (C) -> CCN(C)C + COC(=O)CNC(N)=O; broken C-N in COC(=O)CNC(=O)NCN(C)C 366.1, C-H in methane (C) 438.0; formed C-C in CCN(C)C 339.8, N-H in COC(=O)CNC(N)=O 452.7; ΔH 804.1 - 792.5 = 11.6 kJ/mol